Bond dissociation enthalpy by substituent, calculated (gas phase, 298.15 K, ±0.6 kcal/mol)

substituent: molecule; product; bond dissociation enthalpy (kcal/mol)
carboxy: CC(C)c1ccc(C(=O)O)cc1; CC(C)c1[c]cc(C(=O)O)cc1 + [H]; 112.3
methoxy: COc1ccc(C(C)C)cc1; COc1c[c]c(C(C)C)cc1 + [H]; 111.8
methyl: Cc1ccc(C(C)C)cc1; Cc1c[c]c(C(C)C)cc1 + [H]; 111.8
hydroxymethyl: CC(C)c1ccc(CO)cc1; CC(C)c1[c]cc(CO)cc1 + [H]; 112.5
methylsulfonyl: CC(C)c1ccc(S(C)(=O)=O)cc1; CC(C)c1[c]cc(S(C)(=O)=O)cc1 + [H]; 112.5
aminomethyl: CC(C)c1ccc(CN)cc1; CC(C)c1[c]cc(CN)cc1 + [H]; 111.8
phenyl: CC(C)c1ccc(-c2ccccc2)cc1; CC(C)c1[c]cc(-c2ccccc2)cc1 + [H]; 112.4
cyano: CC(C)c1ccc(C#N)cc1; CC(C)c1[c]cc(C#N)cc1 + [H]; 112.6
tert-butyl: CC(C)c1ccc(C(C)(C)C)cc1; CC(C)c1[c]cc(C(C)(C)C)cc1 + [H]; 111.6
fluoro: CC(C)c1ccc(F)cc1; CC(C)c1[c]cc(F)cc1 + [H]; 112.2
amino: CC(C)c1ccc(N)cc1; CC(C)c1[c]cc(N)cc1 + [H]; 111.8
chloro: CC(C)c1ccc(Cl)cc1; CC(C)c1[c]cc(Cl)cc1 + [H]; 112.2
nitro: CC(C)c1ccc([N+](=O)[O-])cc1; CC(C)c1[c]cc([N+](=O)[O-])cc1 + [H]; 112.7
hydroxy: CC(C)c1ccc(O)cc1; CC(C)c1[c]cc(O)cc1 + [H]; 112.0
trifluoromethyl: CC(C)c1ccc(C(F)(F)F)cc1; CC(C)c1[c]cc(C(F)(F)F)cc1 + [H]; 112.5
methylperoxy: COOc1ccc(C(C)C)cc1; COOc1c[c]c(C(C)C)cc1 + [H]; 111.9
isopropyl: CC(C)c1ccc(C(C)C)cc1; CC(C)c1[c]cc(C(C)C)cc1 + [H]; 111.7
acetyl: CC(=O)c1ccc(C(C)C)cc1; CC(=O)c1c[c]c(C(C)C)cc1 + [H]; 112.2
methoxycarbonyl: COC(=O)c1ccc(C(C)C)cc1; COC(=O)c1c[c]c(C(C)C)cc1 + [H]; 112.3
benzyl: CC(C)c1ccc(Cc2ccccc2)cc1; CC(C)c1[c]cc(Cc2ccccc2)cc1 + [H]; 111.8

H: COC(=O)OCOc1ccccc1; COC([O])=O + [CH2]Oc1ccccc1; 90.5
hydroxymethyl: O=C(OCCO)OCOc1ccccc1; [O]C(=O)OCCO + [CH2]Oc1ccccc1; 89.5
bromo: O=C(OCBr)OCOc1ccccc1; [O]C(=O)OCBr + [CH2]Oc1ccccc1; 92.1
acetyl: CC(=O)COC(=O)OCOc1ccccc1; CC(=O)COC([O])=O + [CH2]Oc1ccccc1; 91.7
ethyl: CCCOC(=O)OCOc1ccccc1; CCCOC([O])=O + [CH2]Oc1ccccc1; 89.8
methylthio: CSCOC(=O)OCOc1ccccc1; CSCOC([O])=O + [CH2]Oc1ccccc1; 89.9

cyano: CC(C)c1ccc2nc(C#N)[nH]c2c1; CC(C)c1[c]cc2nc(C#N)[nH]c2c1 + [H]; 112.6
cyclopropyl: CC(C)c1ccc2nc(C3CC3)[nH]c2c1; CC(C)c1[c]cc2nc(C3CC3)[nH]c2c1 + [H]; 112.3
hydroxy: CC(C)c1ccc2nc(O)[nH]c2c1; CC(C)c1[c]cc2nc(O)[nH]c2c1 + [H]; 112.3
bromo: CC(C)c1ccc2nc(Br)[nH]c2c1; CC(C)c1[c]cc2nc(Br)[nH]c2c1 + [H]; 112.4
tert-butyl: CC(C)c1ccc2nc(C(C)(C)C)[nH]c2c1; CC(C)c1[c]cc2nc(C(C)(C)C)[nH]c2c1 + [H]; 112.2
nitro: CC(C)c1ccc2nc([N+](=O)[O-])[nH]c2c1; CC(C)c1[c]cc2nc([N+](=O)[O-])[nH]c2c1 + [H]; 112.6
carboxy: CC(C)c1ccc2nc(C(=O)O)[nH]c2c1; CC(C)c1[c]cc2nc(C(=O)O)[nH]c2c1 + [H]; 112.6
H: CC(C)c1ccc2nc[nH]c2c1; CC(C)c1[c]cc2nc[nH]c2c1 + [H]; 112.3
methyl: Cc1nc2ccc(C(C)C)cc2[nH]1; Cc1nc2c[c]c(C(C)C)cc2[nH]1 + [H]; 112.3
hydroxymethyl: CC(C)c1ccc2nc(CO)[nH]c2c1; CC(C)c1[c]cc2nc(CO)[nH]c2c1 + [H]; 112.3
methylthio: CSc1nc2ccc(C(C)C)cc2[nH]1; CSc1nc2c[c]c(C(C)C)cc2[nH]1 + [H]; 112.4
formyl: CC(C)c1ccc2nc(C=O)[nH]c2c1; CC(C)c1[c]cc2nc(C=O)[nH]c2c1 + [H]; 112.5
acetamido: CC(=O)Nc1nc2ccc(C(C)C)cc2[nH]1; CC(=O)Nc1nc2c[c]c(C(C)C)cc2[nH]1 + [H]; 112.3
phenyl: CC(C)c1ccc2nc(-c3ccccc3)[nH]c2c1; CC(C)c1[c]cc2nc(-c3ccccc3)[nH]c2c1 + [H]; 112.3
aminomethyl: CC(C)c1ccc2nc(CN)[nH]c2c1; CC(C)c1[c]cc2nc(CN)[nH]c2c1 + [H]; 112.2
mercapto: CC(C)c1ccc2nc(S)[nH]c2c1; CC(C)c1[c]cc2nc(S)[nH]c2c1 + [H]; 112.4
dimethylamino: CC(C)c1ccc2nc(N(C)C)[nH]c2c1; CC(C)c1[c]cc2nc(N(C)C)[nH]c2c1 + [H]; 112.2
amino: CC(C)c1ccc2nc(N)[nH]c2c1; CC(C)c1[c]cc2nc(N)[nH]c2c1 + [H]; 112.3
chloro: CC(C)c1ccc2nc(Cl)[nH]c2c1; CC(C)c1[c]cc2nc(Cl)[nH]c2c1 + [H]; 112.5
methoxy: COc1nc2ccc(C(C)C)cc2[nH]1; COc1nc2c[c]c(C(C)C)cc2[nH]1 + [H]; 112.3